Conformers (calculated, isolated molecules, atoms numbered as in the SMILES, hydrogens last, machine-learned potential, ±0.1 kcal/mol):

C#CCc1cccc(S(C)(=O)=O)c1

conformer: shape | ΔE (kcal/mol)
1: C2-C3-C4-C5 -3°; C7-C8-S9-C10 87° | 0.00
2: C2-C3-C4-C5 170°; C7-C8-S9-C10 -94° | 0.09
3: C2-C3-C4-C5 -92°; C7-C8-S9-C10 92° | 0.49
4: C2-C3-C4-C5 -88°; C7-C8-S9-C10 -88° | 0.86

C#Cc1cccc(C(=O)O)c1

1: C6-C7-C8-O9 0°; C7-C8-O10-H16 -180° | 0.00
2: C6-C7-C8-O9 179°; C7-C8-O10-H16 180° | 0.10
3: C6-C7-C8-O9 21°; C7-C8-O10-H16 7° | 6.05
4: C6-C7-C8-O9 158°; C7-C8-O10-H16 -7° | 6.34